Distorted molecules: calculated positions (Å), displacements from the relaxed shape (Å), forces (meV/Å, ±9) and work on the way back, half of force times distance (meV); atoms in the order of the SMILES, hydrogens last

CO/C(CCCl)=N/C[SiH3]

{"atoms": ["C", "O", "C", "C", "C", "Cl", "N", "C", "Si", "H", "H", "H", "H", "H", "H", "H", "H", "H", "H", "H", "H"],
 "positions": [[1.367, 2.306, 0.936], [0.185, 1.505, 1.201], [0.001, 0.451, 0.326], [-1.316, -0.193, 0.667], [-2.5, 0.734, 0.392], [-2.651, 1.101, -1.321], [0.861, 0.172, -0.528], [0.642, -0.904, -1.445], [1.372, -2.452, -0.702], [1.379, 3.09, 1.665], [1.342, 2.684, -0.103], [2.317, 1.658, 1.103], [-1.306, -0.447, 1.764], [-1.378, -1.099, 0.167], [-2.386, 1.662, 0.944], [-3.413, 0.211, 0.689], [-0.425, -1.125, -1.657], [1.083, -0.711, -2.392], [0.757, -2.771, 0.562], [2.85, -2.282, -0.507], [1.264, -3.637, -1.686]],
 "displacements": [[-0.012, 0.025, 0.007], [-0.011, -0.017, 0.029], [0.007, -0.023, -0.016], [-0.004, -0.005, -0.018], [-0.002, 0.016, -0.027], [-0.004, 0.022, 0.004], [0.02, -0.017, 0.026], [0.021, 0.028, 0.006], [-0.047, 0.023, 0.03], [0.014, 0.01, 0.003], [-0.03, 0.002, -0.022], [0.053, -0.002, 0.05], [-0.008, -0.031, 0.011], [0.048, 0.024, 0.022], [0.0, -0.008, 0.015], [0.016, -0.036, -0.031], [0.009, -0.01, 0.021], [-0.022, -0.01, 0.008], [-0.011, 0.022, 0.005], [-0.005, -0.042, -0.011], [0.012, -0.016, -0.036]],
 "forces": [[1084.0, -1880.0, -228.0], [720.0, 68.0, -707.0], [-799.0, 1189.0, 1939.0], [413.0, 1314.0, 1600.0], [18.0, -825.0, 704.0], [14.0, 163.0, -476.0], [712.0, 257.0, -816.0], [-1174.0, -1021.0, 476.0], [1298.0, -937.0, -1392.0], [-256.0, 412.0, 253.0], [109.0, -200.0, 618.0], [-1601.0, 1077.0, -504.0], [1.0, 423.0, -942.0], [-497.0, -1596.0, -1051.0], [-67.0, -26.0, -94.0], [91.0, 313.0, -30.0], [333.0, 265.0, 79.0], [569.0, 324.0, -751.0], [-380.0, -106.0, 543.0], [-429.0, 53.0, 97.0], [-157.0, 737.0, 684.0]],
 "work": [[31.0], [15.0], [32.0], [19.0], [16.0], [-1.0], [6.0], [25.0], [62.0], [-1.0], [9.0], [56.0], [12.0], [43.0], [1.0], [4.0], [-1.0], [11.0], [-2.0], [1.0], [19.0]]}

Sum of the work: 355 meV. Energy above the relaxed shape: 361 meV

C=C(CO/C=C\[N+](=O)[O-])NC(C)=O

{"atoms": ["C", "C", "C", "O", "C", "C", "N", "O", "O", "N", "C", "C", "O", "H", "H", "H", "H", "H", "H", "H", "H", "H", "H"],
 "positions": [[-1.69, 0.857, 1.903], [-0.874, 0.939, 0.916], [0.377, 1.741, 1.135], [1.506, 1.092, 0.53], [1.875, -0.047, 1.121], [2.407, -1.092, 0.48], [2.538, -1.179, -0.954], [1.808, -0.499, -1.67], [3.373, -1.97, -1.369], [-0.941, 0.427, -0.383], [-1.967, -0.316, -0.919], [-1.658, -0.872, -2.286], [-3.017, -0.514, -0.342], [-1.574, 1.256, 2.847], [-2.716, 0.294, 1.73], [0.549, 1.897, 2.2], [0.324, 2.703, 0.629], [1.769, -0.099, 2.201], [2.815, -1.942, 0.997], [-0.074, 0.437, -0.901], [-1.17, -0.134, -2.918], [-0.983, -1.722, -2.188], [-2.584, -1.204, -2.743]],
 "displacements": [[0.094, 0.051, 0.016], [0.0, 0.0, 0.0], [0.0, 0.0, 0.0], [0.0, 0.0, 0.0], [0.0, 0.0, 0.0], [0.0, 0.0, 0.0], [0.0, 0.0, 0.0], [0.0, 0.0, 0.0], [0.0, 0.0, 0.0], [0.0, 0.0, 0.0], [0.0, 0.0, 0.0], [0.0, 0.0, 0.0], [0.0, 0.0, 0.0], [0.0, 0.0, 0.0], [0.0, 0.0, 0.0], [0.0, 0.0, 0.0], [0.0, 0.0, 0.0], [0.0, 0.0, 0.0], [0.0, 0.0, 0.0], [0.0, 0.0, 0.0], [0.0, 0.0, 0.0], [0.0, 0.0, 0.0], [0.0, 0.0, 0.0]],
 "forces": [[-5878.0, -3001.0, -104.0], [2707.0, 758.0, -1712.0], [265.0, 107.0, -283.0], [89.0, -16.0, 4.0], [-17.0, 45.0, -1.0], [14.0, -35.0, 3.0], [-20.0, 33.0, 25.0], [0.0, -15.0, -1.0], [13.0, -16.0, -18.0], [-247.0, -52.0, 97.0], [-39.0, -24.0, 8.0], [-21.0, -13.0, 13.0], [7.0, 8.0, -16.0], [726.0, 922.0, 1572.0], [2309.0, 1271.0, 434.0], [2.0, -20.0, -22.0], [22.0, 4.0, 3.0], [3.0, 5.0, -14.0], [-1.0, 9.0, -11.0], [40.0, 14.0, 33.0], [14.0, 16.0, -18.0], [7.0, -5.0, 4.0], [4.0, 5.0, 3.0]],
 "work": [[354.0], [0.0], [0.0], [0.0], [0.0], [0.0], [0.0], [0.0], [0.0], [0.0], [0.0], [0.0], [0.0], [0.0], [0.0], [0.0], [0.0], [0.0], [0.0], [0.0], [0.0], [0.0], [0.0]]}

Sum of the work: 354 meV. Energy above the relaxed shape: 369 meV

O=[N+]([O-])c1cccc(C[SiH3])c1

{"atoms": ["O", "N", "O", "C", "C", "C", "C", "C", "C", "Si", "C", "H", "H", "H", "H", "H", "H", "H", "H", "H"],
 "positions": [[0.137, 3.897, -1.316], [-0.496, 2.819, -1.405], [-1.397, 2.582, -2.093], [-0.046, 1.786, -0.416], [1.03, 2.071, 0.435], [1.425, 1.094, 1.312], [0.772, -0.158, 1.383], [-0.279, -0.394, 0.532], [-0.975, -1.75, 0.497], [-0.121, -2.955, -0.641], [-0.712, 0.637, -0.388], [1.531, 3.015, 0.353], [2.276, 1.3, 1.954], [1.136, -0.913, 2.007], [-0.951, -2.184, 1.515], [-2.045, -1.62, 0.193], [-0.798, -4.234, -0.634], [1.309, -3.119, -0.244], [-0.162, -2.395, -2.041], [-1.575, 0.399, -1.08]],
 "displacements": [[0.034, -0.019, 0.011], [-0.019, -0.022, -0.052], [0.003, 0.017, 0.011], [-0.014, -0.019, -0.007], [-0.003, -0.013, 0.003], [-0.01, 0.002, -0.004], [-0.005, -0.025, 0.035], [0.02, 0.004, 0.034], [0.003, -0.013, -0.011], [0.007, -0.015, 0.021], [-0.011, 0.045, 0.009], [0.012, -0.03, -0.032], [0.014, 0.024, -0.032], [0.036, -0.018, -0.037], [0.017, -0.022, 0.001], [-0.022, 0.018, -0.017], [0.023, 0.009, 0.014], [0.036, 0.003, -0.009], [-0.012, -0.011, -0.012], [-0.052, -0.037, -0.002]],
 "forces": [[-845.0, -895.0, -672.0], [4191.0, 1699.0, 3835.0], [-3144.0, -642.0, -2795.0], [743.0, 1941.0, -396.0], [-278.0, -99.0, -405.0], [334.0, -329.0, 547.0], [77.0, 1807.0, -1207.0], [-1279.0, 32.0, -1129.0], [-488.0, 606.0, 538.0], [526.0, 634.0, -820.0], [-1547.0, -3648.0, 218.0], [75.0, 155.0, 55.0], [-149.0, -117.0, -29.0], [397.0, -956.0, 965.0], [-192.0, 164.0, -401.0], [852.0, -206.0, 281.0], [-221.0, -495.0, 59.0], [-317.0, 20.0, -10.0], [48.0, -220.0, 471.0], [1219.0, 549.0, 895.0]],
 "work": [[10.0], [158.0], [26.0], [22.0], [0.0], [3.0], [44.0], [32.0], [8.0], [12.0], [73.0], [3.0], [2.0], [2.0], [4.0], [14.0], [4.0], [6.0], [2.0], [43.0]]}

Sum of the work: 465 meV. Energy above the relaxed shape: 458 meV

C#CC[C@H](F)CB(O)O

{"atoms": ["C", "C", "C", "C", "F", "C", "B", "O", "O", "H", "H", "H", "H", "H", "H", "H", "H"],
 "positions": [[1.119, 3.092, 0.745], [1.38, 1.916, 0.772], [1.649, 0.483, 0.805], [0.372, -0.327, 0.647], [0.736, -1.676, 0.853], [-0.322, -0.079, -0.725], [-1.542, -1.143, -0.933], [-2.509, -0.72, -1.792], [-1.695, -2.354, -0.328], [0.903, 4.131, 0.721], [2.339, 0.211, 0.005], [2.118, 0.217, 1.753], [-0.323, -0.081, 1.451], [-0.575, 0.836, -0.859], [0.46, -0.43, -1.475], [-3.204, -1.375, -1.886], [-0.942, -2.575, 0.225]],
 "displacements": [[0.0, 0.0, 0.0], [0.0, 0.0, 0.0], [0.0, 0.0, 0.0], [0.0, 0.0, 0.0], [0.0, 0.0, 0.0], [-0.035, 0.126, -0.018], [0.0, 0.0, 0.0], [0.0, 0.0, 0.0], [0.0, 0.0, 0.0], [0.0, 0.0, 0.0], [0.0, 0.0, 0.0], [0.0, 0.0, 0.0], [0.0, 0.0, 0.0], [0.0, 0.0, 0.0], [0.0, 0.0, 0.0], [0.0, 0.0, 0.0], [0.0, 0.0, 0.0]],
 "forces": [[4.0, -25.0, -2.0], [-18.0, 24.0, 0.0], [61.0, -106.0, 130.0], [-362.0, 973.0, -321.0], [-283.0, 290.0, -500.0], [2567.0, -8940.0, 1139.0], [161.0, 1142.0, -73.0], [-105.0, -142.0, -33.0], [266.0, 178.0, -78.0], [1.0, 2.0, 2.0], [-5.0, 4.0, -3.0], [32.0, 28.0, -8.0], [65.0, -51.0, 80.0], [-1531.0, 5897.0, -834.0], [-832.0, 781.0, 494.0], [-50.0, -29.0, -47.0], [27.0, -25.0, 52.0]],
 "work": [[0.0], [0.0], [0.0], [0.0], [0.0], [618.0], [0.0], [0.0], [0.0], [0.0], [0.0], [0.0], [0.0], [0.0], [0.0], [0.0], [0.0]]}

Sum of the work: 618 meV. Energy above the relaxed shape: 559 meV

C#CC[C@H]1C[C@@H]1P(C)C

{"atoms": ["C", "C", "C", "C", "C", "C", "P", "C", "C", "H", "H", "H", "H", "H", "H", "H", "H", "H", "H", "H", "H", "H"],
 "positions": [[-2.546, -2.581, -0.27], [-1.684, -1.909, -1.158], [-1.227, -1.1, -2.075], [-0.668, 0.191, -1.304], [-1.36, 1.153, -0.546], [-0.015, 0.351, 0.033], [1.525, 1.221, 0.262], [1.07, 1.569, 2.167], [2.684, 0.021, 0.337], [-3.044, -3.107, 0.546], [-0.206, -1.672, -2.376], [-2.024, -0.82, -2.866], [-0.172, 0.847, -2.111], [-1.472, 1.978, -0.574], [-2.403, 0.705, 0.017], [-0.394, -0.68, 0.52], [2.066, 2.073, 2.502], [1.176, 0.474, 2.726], [0.125, 2.24, 2.329], [3.579, 0.211, 0.798], [2.316, -0.801, 0.958], [2.721, -0.337, -0.792]],
 "displacements": [[-0.017, -0.047, -0.122], [0.234, -0.017, -0.193], [-0.055, 0.001, -0.134], [-0.026, -0.02, 0.091], [0.055, 0.148, -0.154], [0.119, 0.041, 0.013], [0.189, -0.096, -0.077], [-0.091, 0.026, 0.013], [0.073, 0.027, 0.004], [0.024, 0.004, -0.014], [0.132, 0.029, -0.066], [-0.204, 0.08, -0.07], [-0.078, 0.059, 0.018], [-0.076, -0.103, -0.094], [-0.068, 0.125, 0.037], [-0.125, -0.099, -0.106], [0.011, 0.049, -0.048], [0.163, -0.118, 0.058], [-0.185, 0.049, -0.028], [0.009, -0.196, 0.149], [-0.026, 0.028, -0.039], [-0.007, 0.054, -0.112]],
 "forces": [[5966.0, 4810.0, -6079.0], [-10281.0, -9742.0, 11816.0], [4391.0, 3869.0, -3505.0], [2108.0, 1663.0, -6042.0], [-1805.0, -20509.0, 6177.0], [-3479.0, -2779.0, -911.0], [-4123.0, 4530.0, 1937.0], [2603.0, -1085.0, 145.0], [-230.0, -4887.0, -2075.0], [629.0, 298.0, -646.0], [-2167.0, 1600.0, -618.0], [1815.0, -427.0, 878.0], [-32.0, -1383.0, 856.0], [-1327.0, 18588.0, -1551.0], [2948.0, 974.0, -1267.0], [1194.0, 2569.0, 129.0], [-1964.0, -304.0, -108.0], [-1062.0, 2785.0, -1244.0], [1916.0, -1654.0, -235.0], [2484.0, 1086.0, 315.0], [-188.0, -418.0, -327.0], [601.0, 415.0, 2354.0]],
 "work": [[-207.0], [2260.0], [-116.0], [319.0], [2043.0], [270.0], [682.0], [132.0], [79.0], [-13.0], [99.0], [233.0], [32.0], [834.0], [63.0], [209.0], [16.0], [287.0], [214.0], [72.0], [-3.0], [123.0]]}

Sum of the work: 7626 meV. Energy above the relaxed shape: 7639 meV